# Calculated electron affinities of radicals (isolated molecules, 298.15 K, machine-learned potential, ±0.6 kcal/mol)

radical: anion; electron affinity (kcal/mol)
CN(C)c1cccc(C(=O)[CH]O)c1: CN(C)c1cccc(C(=O)[CH-]O)c1; 38.9
CN(C)c1cccc(C(=O)C[O])c1: CN(C)c1cccc(C(=O)C[O-])c1; 56.7
CN(C)c1cccc(C(=O)[CH]S(C)(=O)=O)c1: CN(C)c1cccc(C(=O)[CH-]S(C)(=O)=O)c1; 74.4
[CH2]S(=O)(=O)CC(=O)c1cccc(N(C)C)c1: [CH2-]S(=O)(=O)CC(=O)c1cccc(N(C)C)c1; 59.2
CN(C)c1cccc(C(=O)[CH]S)c1: CN(C)c1cccc(C(=O)[CH-]S)c1; 44.0
CN(C)c1cccc(C(=O)C[S])c1: CN(C)c1cccc(C(=O)C[S-])c1; 59.1